# Computed conformers (gas phase, atoms numbered as in the SMILES, hydrogens last, ±0.4 kJ/mol)

## CS/C=C/[C@H]1C[C@@H]1c1cccs1

conformer	shape	energy above the lowest (kJ/mol)
1	C1-S2-C3-C4 140°; C3-C4-C5-C6 147°; C6-C7-C8-C9 -106°	0.0
2	C1-S2-C3-C4 -145°; C3-C4-C5-C6 17°; C6-C7-C8-C9 -108°	3.7
3	C1-S2-C3-C4 -148°; C3-C4-C5-C6 -102°; C6-C7-C8-C9 28°	3.9
4	C1-S2-C3-C4 144°; C3-C4-C5-C6 -91°; C6-C7-C8-C9 -106°	4.1
5	C1-S2-C3-C4 -146°; C3-C4-C5-C6 -100°; C6-C7-C8-C9 -109°	4.3

## C[Si](C)(C)[C@H]1C[C@H]1/C=C/C(=O)O

conformer	shape	energy above the lowest (kJ/mol)
1	C1-Si2-C5-C6 101°; C6-C7-C8-C9 -151°; C8-C9-C10-O11 2°; C9-C10-O12-H28 -180°	0.0
2	C1-Si2-C5-C6 103°; C6-C7-C8-C9 -150°; C8-C9-C10-O11 -180°; C9-C10-O12-H28 180°	1.8
3	C1-Si2-C5-C6 -4°; C6-C7-C8-C9 -13°; C8-C9-C10-O11 -1°; C9-C10-O12-H28 180°	6.3
4	C1-Si2-C5-C6 -5°; C6-C7-C8-C9 -16°; C8-C9-C10-O11 179°; C9-C10-O12-H28 180°	7.7
5	C1-Si2-C5-C6 110°; C6-C7-C8-C9 -149°; C8-C9-C10-O11 3°; C9-C10-O12-H28 0°	21.4